Calculated geometry and vibrations (isolated molecules, Å, at the energy minimum)

CCOc1c(C(F)(F)F)cnc2nnc(N)cc12, C10H9F3N4O

27
C10H9F3N4O
N 1.06 2.76 -2.27
C -1.59 -1.08 -0.78
C 0.97 -1.41 2.95
H 2.41 4.33 -1.12
F -1.50 -3.10 0.44
C 0.85 1.63 -0.15
H 0.75 -2.25 0.98
H 0.13 -1.96 3.37
F -3.13 -1.75 0.87
C -0.05 0.75 -0.76
H 1.64 -0.72 1.02
C 0.81 -1.27 1.46
F -3.11 -2.86 -0.97
C -1.84 -0.77 -2.15
H 1.01 -0.43 3.43
O -0.42 -0.56 1.23
C -0.36 0.95 -2.12
C -2.33 -2.20 -0.10
N 2.30 3.54 -0.51
H 2.29 3.77 0.47
C -0.68 -0.33 -0.08
N -1.25 0.19 -2.81
N 0.22 1.95 -2.84
H 1.10 1.54 0.90
H 1.89 -1.95 3.18
H -2.56 -1.37 -2.69
C 1.38 2.63 -0.95

Vibrational wavenumbers, cm⁻¹: 32, 43, 54, 85, 120, 134, 144, 194, 230, 243, 264, 272, 316, 332, 343, 363, 399, 430, 467, 491, 525, 537, 560, 567, 606, 638, 645, 650, 738, 758, 771, 808, 822, 833, 878, 890, 938, 958, 978, 1060, 1071, 1102, 1141, 1147, 1181, 1184, 1195, 1236, 1263, 1299, 1309, 1314, 1390, 1403, 1413, 1433, 1441, 1469, 1492, 1510, 1519, 1537, 1583, 1630, 1660, 1663, 3042, 3053, 3091, 3135, 3143, 3197, 3198, 3582, 3701
Zero-point energy: 5.259 eV
Entropy at 298.15 K (vibrations below 60 cm^-1 counted as 60): 524.4 J/(mol K)
Rotational constants (GHz): 0.693, 0.305, 0.225

CCOc1c(C(F)F)cccc1[C@H](C)C[Si](C)(C)C, C15H24F2OSi

43
C15H24F2OSi
H 2.17 -1.53 -1.74
H 0.70 -2.43 -1.46
Si 1.75 -1.73 0.66
H 3.33 -3.29 1.76
C -2.61 1.91 1.83
H 0.47 4.33 0.64
H 3.34 0.17 0.64
C 3.03 -3.09 0.73
H 1.66 3.44 -0.32
H 3.93 -2.82 0.17
H -0.18 2.42 -1.66
H 0.66 -2.40 2.77
H 2.86 -0.23 2.29
C 0.68 3.89 -0.34
H 2.64 -4.02 0.31
H -1.60 -2.08 -1.58
C 1.24 -1.53 -1.15
H -0.36 -1.09 -3.37
H 1.77 0.68 1.25
C -1.82 -1.26 -0.90
H -4.17 -0.27 1.32
H -0.17 -3.12 1.39
C -3.00 -1.28 -0.17
H -1.37 3.30 -0.69
C -2.37 0.79 0.87
C 0.43 -0.28 -1.52
C 0.31 -2.21 1.75
H 1.01 0.59 -1.22
C -0.37 2.86 -0.68
C 0.20 -0.21 -3.03
H -0.36 0.68 -3.31
H 0.67 4.69 -1.08
C -0.88 -0.24 -0.77
F -2.97 3.05 1.16
H -0.45 -1.43 1.80
C -1.19 0.80 0.11
O -0.31 1.84 0.32
H -1.73 2.16 2.43
C -3.27 -0.26 0.73
C 2.50 -0.13 1.27
F -3.63 1.61 2.67
H -3.70 -2.09 -0.29
H 1.15 -0.20 -3.56

Vibrational wavenumbers, cm⁻¹: 28, 34, 39, 48, 60, 78, 107, 132, 136, 144, 151, 154, 174, 181, 182, 202, 212, 221, 223, 243, 248, 258, 272, 301, 320, 334, 366, 391, 465, 532, 537, 551, 584, 609, 614, 659, 678, 686, 695, 705, 714, 764, 776, 777, 814, 821, 825, 846, 864, 873, 879, 896, 929, 941, 956, 996, 1014, 1070, 1075, 1081, 1094, 1116, 1141, 1146, 1176, 1186, 1190, 1228, 1240, 1287, 1289, 1290, 1292, 1296, 1306, 1311, 1359, 1376, 1386, 1400, 1410, 1412, 1433, 1449, 1457, 1459, 1464, 1470, 1472, 1480, 1492, 1496, 1500, 1505, 1508, 1514, 1535, 1643, 1646, 2999, 3021, 3024, 3024, 3028, 3035, 3040, 3049, 3067, 3084, 3102, 3102, 3106, 3107, 3109, 3110, 3111, 3114, 3124, 3131, 3136, 3174, 3197, 3218
Zero-point energy: 9.803 eV
Entropy at 298.15 K (vibrations below 60 cm^-1 counted as 60): 658.7 J/(mol K)
Rotational constants (GHz): 0.450, 0.236, 0.215

CCOc1c(C(N)=O)ccc(OC(F)(F)F)c1CS(N)(=O)=O, C11H13F3N2O5S

35
C11H13F3N2O5S
H -2.41 3.45 -1.94
H -1.99 1.91 -2.71
C 1.43 -0.86 2.13
H -2.99 -1.77 1.20
H 2.20 4.19 -0.32
O -2.70 -2.48 -1.89
C 1.71 2.69 0.95
O 0.03 1.33 -1.11
C 1.25 1.26 0.97
H 1.58 2.75 -1.10
O 1.96 3.28 1.98
C 1.67 0.50 2.06
H -0.12 -2.44 -1.26
C 0.24 -0.75 0.01
F 2.55 -3.56 1.76
H -0.39 -0.87 -2.03
C -1.60 2.74 -2.12
C 0.49 0.63 -0.03
F 2.14 -3.34 -0.33
C -1.06 2.24 -0.81
N 1.90 3.23 -0.28
S -2.25 -1.58 -0.88
N -2.40 -2.30 0.59
H -0.83 3.25 -2.70
O -2.81 -0.28 -0.74
H 1.78 -1.45 2.96
O 0.53 -2.85 1.12
H -2.63 -3.28 0.53
H -0.68 3.06 -0.20
F 1.15 -4.88 0.80
C -0.49 -1.43 -1.10
C 1.59 -3.63 0.84
H 2.22 1.01 2.84
H -1.82 1.70 -0.25
C 0.76 -1.47 1.08

Vibrational wavenumbers, cm⁻¹: 30, 33, 36, 40, 53, 57, 68, 89, 111, 137, 163, 178, 194, 206, 224, 262, 274, 284, 304, 308, 323, 351, 367, 372, 398, 418, 448, 464, 490, 500, 526, 533, 573, 586, 614, 618, 623, 646, 654, 704, 710, 742, 771, 787, 813, 823, 858, 866, 888, 916, 920, 951, 992, 1042, 1072, 1085, 1115, 1140, 1159, 1179, 1186, 1201, 1215, 1220, 1247, 1256, 1284, 1301, 1307, 1319, 1322, 1389, 1404, 1410, 1432, 1448, 1472, 1492, 1506, 1516, 1525, 1590, 1621, 1634, 1641, 1752, 3049, 3061, 3093, 3123, 3138, 3148, 3160, 3212, 3231, 3549, 3581, 3668, 3726
Zero-point energy: 6.913 eV
Entropy at 298.15 K (vibrations below 60 cm^-1 counted as 60): 646.5 J/(mol K)
Rotational constants (GHz): 0.316, 0.223, 0.147

CCOc1c(C(N)=O)nc(C(C)(C)C)c2ccccc12, C16H20N2O2

40
C16H20N2O2
C -1.46 0.35 3.46
C -1.37 0.22 4.96
C 0.29 -0.30 -1.13
C 0.28 1.21 0.78
C 0.44 -0.66 -2.62
H 0.92 -2.75 -2.27
H -0.53 1.16 -3.41
O -0.12 0.30 2.94
C -0.16 -1.14 1.01
H -2.36 0.29 5.40
N 0.00 -1.30 -0.33
C 0.45 1.03 -0.61
C 0.20 -2.16 -2.82
C 1.86 -0.37 -3.10
C -0.03 0.09 1.61
C -0.46 -2.40 1.77
H -1.91 1.31 3.17
C -0.61 0.08 -3.46
H 0.32 2.59 2.43
H 1.96 -0.66 -4.15
C 0.77 2.18 -1.39
H 2.58 -0.95 -2.53
H -0.50 -0.22 -4.51
H 0.90 2.09 -2.45
C 0.90 3.41 -0.80
H -0.19 -3.42 0.02
O -0.76 -2.43 2.95
H 2.15 0.68 -3.01
H -2.04 -0.46 3.04
H 1.14 4.27 -1.42
H 0.85 4.56 1.03
H -0.93 -0.75 5.21
C 0.44 2.49 1.37
H -0.74 1.01 5.38
H -0.59 -4.40 1.42
H -1.61 -0.20 -3.14
H -0.80 -2.45 -2.51
C 0.74 3.58 0.58
H 0.31 -2.38 -3.89
N -0.34 -3.52 1.01

Vibrational wavenumbers, cm⁻¹: 33, 38, 49, 66, 92, 108, 142, 164, 175, 192, 204, 220, 223, 251, 255, 282, 299, 306, 315, 335, 351, 359, 392, 400, 423, 456, 481, 499, 529, 546, 577, 627, 646, 673, 682, 692, 740, 751, 788, 798, 817, 833, 851, 894, 902, 920, 949, 951, 967, 994, 1008, 1011, 1046, 1054, 1058, 1068, 1097, 1124, 1144, 1166, 1180, 1194, 1215, 1241, 1244, 1272, 1294, 1311, 1328, 1376, 1387, 1400, 1402, 1405, 1416, 1426, 1435, 1447, 1481, 1483, 1490, 1492, 1497, 1506, 1508, 1509, 1517, 1530, 1543, 1580, 1609, 1622, 1660, 1752, 3014, 3036, 3038, 3042, 3049, 3105, 3106, 3107, 3114, 3128, 3128, 3144, 3145, 3148, 3187, 3201, 3220, 3256, 3593, 3743
Zero-point energy: 9.129 eV
Entropy at 298.15 K (vibrations below 60 cm^-1 counted as 60): 592.3 J/(mol K)
Rotational constants (GHz): 0.460, 0.298, 0.192

CCOc1c(C)cc(C(C)(C)CF)cc1C/N=C/c1cncnn1, C18H23FN4O

47
C18H23FN4O
H -2.58 -0.41 -2.48
C 1.46 -1.04 -3.40
C -2.33 0.70 -0.69
H 1.39 -1.00 3.73
H 0.52 2.59 1.42
H -0.30 -2.91 -4.12
H -2.57 0.31 2.26
H 3.38 0.87 1.04
H 1.71 -1.67 -4.25
H -3.54 2.41 3.23
C -0.03 1.15 -0.06
C 4.29 -2.37 4.19
F 2.08 0.19 -3.61
N 4.51 -0.85 2.51
H -1.92 2.91 3.75
H 1.47 0.41 -1.37
C -1.85 0.02 -1.80
H -0.95 0.83 2.75
H -1.66 -0.17 -4.56
C 2.44 -1.23 3.62
C -0.57 -0.22 -4.57
C -2.56 2.05 3.54
H -4.37 0.43 -1.24
C -0.59 -2.34 -3.23
C -1.39 1.26 0.19
C 3.22 -0.57 2.66
C -3.80 0.86 -0.43
H -4.09 0.37 0.50
H -4.06 1.91 -0.33
H -1.68 -2.34 -3.17
H -0.17 0.78 -4.66
N 2.98 -2.15 4.41
C -0.49 -0.13 -2.07
H -2.68 1.47 4.46
O -1.85 1.97 1.28
H 4.77 -3.11 4.81
C 0.41 0.46 -1.18
C 2.67 0.45 1.76
H 1.82 2.18 0.28
H 1.88 -1.47 -2.49
C 0.99 1.78 0.87
H -0.27 -0.79 -5.46
N 1.45 0.79 1.83
H -0.21 -2.86 -2.35
C -0.05 -0.91 -3.30
N 5.06 -1.78 3.29
C -1.95 1.18 2.47

Vibrational wavenumbers, cm⁻¹: 13, 19, 27, 38, 43, 51, 83, 88, 106, 118, 133, 139, 159, 181, 209, 218, 226, 230, 246, 252, 258, 266, 275, 300, 314, 341, 361, 380, 389, 402, 452, 464, 491, 513, 525, 552, 558, 601, 634, 639, 676, 709, 754, 782, 798, 822, 848, 868, 898, 908, 918, 933, 935, 954, 957, 960, 993, 1007, 1012, 1016, 1041, 1048, 1052, 1057, 1064, 1072, 1079, 1084, 1143, 1148, 1154, 1189, 1198, 1203, 1224, 1239, 1254, 1278, 1295, 1303, 1307, 1308, 1323, 1345, 1359, 1379, 1401, 1402, 1406, 1413, 1420, 1432, 1433, 1450, 1456, 1487, 1490, 1491, 1491, 1493, 1499, 1508, 1509, 1513, 1520, 1532, 1542, 1557, 1612, 1636, 1655, 1699, 3005, 3016, 3032, 3036, 3041, 3049, 3049, 3054, 3066, 3100, 3104, 3106, 3107, 3113, 3127, 3129, 3130, 3134, 3135, 3166, 3191, 3201, 3211
Zero-point energy: 10.572 eV
Entropy at 298.15 K (vibrations below 60 cm^-1 counted as 60): 690.1 J/(mol K)
Rotational constants (GHz): 0.261, 0.147, 0.106

CCOc1c(C)cc(/C=N\c2cnccn2)cc1S(C)(=O)=O, C15H17N3O3S

39
C15H17N3O3S
C -2.82 1.26 3.83
C 1.59 1.45 0.91
H -3.15 3.54 0.89
H 0.96 -0.45 -3.68
H -0.79 -0.83 -3.86
C -2.72 3.36 2.99
C -3.04 2.87 1.73
C -0.48 0.05 1.22
H 2.41 1.06 1.51
C -3.09 0.76 2.54
O -0.75 -3.31 -2.63
H 1.05 2.18 1.51
H -2.91 -2.34 1.46
H -2.56 4.41 3.16
N -3.31 -0.61 2.37
H -2.77 0.58 4.67
O 1.97 -0.10 -1.48
H 4.31 0.55 -2.44
H 3.88 -1.06 -3.03
N -2.61 2.55 4.05
C 3.23 -0.66 -1.04
H 3.07 -1.71 -0.80
C 0.66 0.35 0.48
O 1.69 -2.88 -2.46
N -3.22 1.57 1.49
H 0.43 -1.80 -4.74
C 0.03 -1.41 -1.07
C 4.21 -0.50 -2.17
C 0.22 -1.23 -3.83
C -1.37 -0.95 0.84
H -0.67 0.63 2.11
C 0.91 -0.39 -0.68
S 0.34 -2.39 -2.51
H -1.75 -2.49 -0.63
C -1.10 -1.70 -0.31
H 2.01 1.95 0.04
H 3.55 -0.13 -0.14
C -2.59 -1.31 1.59
H 5.19 -0.87 -1.86

Vibrational wavenumbers, cm⁻¹: 14, 37, 45, 51, 66, 69, 98, 111, 131, 144, 156, 182, 202, 212, 217, 250, 265, 269, 284, 301, 320, 331, 363, 390, 420, 448, 468, 504, 511, 546, 552, 568, 568, 609, 635, 642, 717, 765, 781, 791, 809, 822, 844, 874, 876, 912, 925, 938, 951, 977, 981, 984, 985, 998, 1026, 1032, 1064, 1068, 1076, 1140, 1152, 1177, 1182, 1184, 1205, 1250, 1256, 1268, 1300, 1314, 1315, 1321, 1348, 1368, 1401, 1410, 1417, 1428, 1430, 1456, 1462, 1472, 1486, 1492, 1493, 1501, 1508, 1518, 1524, 1567, 1614, 1617, 1646, 1700, 3042, 3045, 3051, 3060, 3102, 3112, 3112, 3131, 3138, 3143, 3166, 3179, 3183, 3186, 3192, 3194, 3200
Zero-point energy: 8.328 eV
Entropy at 298.15 K (vibrations below 60 cm^-1 counted as 60): 633.0 J/(mol K)
Rotational constants (GHz): 0.510, 0.148, 0.127